## Computed reaction enthalpies from bond strengths (isolated molecules, 298.15 K, bond dissociation enthalpies in kJ/mol, ±2 kJ/mol)

C=CC=C(CC)C(=O)CC + chloromethane, CCl → C=CC=C(C)CC + CCC(=O)Cl: ΔH -23.6 kJ/mol
  broken: C-C in C=CC=C(CC)C(=O)CC 394.5, C-Cl in chloromethane, CCl 349.7
  formed: C-C in C=CC=C(C)CC 413.2, C-Cl in CCC(=O)Cl 354.6